## Conformers, computed (isolated molecules, atoms numbered as in the SMILES, hydrogens last, ±0.004 eV)

### OCCC[C@H](O)[C@H](O)c1cccs1

conformer: shape | energy above the lowest (eV)
1: H14-O1-C2-C3 -78°; O1-C2-C3-C4 53°; C2-C3-C4-C5 53°; C3-C4-C5-O6 -78°; C4-C5-O6-H22 -174°; hydrogen bond O1-H···O6 2.04 Å; hydrogen bond O6-H···O8 2.19 Å | 0.000
2: H14-O1-C2-C3 -178°; O1-C2-C3-C4 63°; C2-C3-C4-C5 179°; C3-C4-C5-O6 -63°; C4-C5-O6-H22 -176° | 0.070
3: H14-O1-C2-C3 -64°; O1-C2-C3-C4 -55°; C2-C3-C4-C5 -58°; C3-C4-C5-O6 -57°; C4-C5-O6-H22 -176° | 0.087
4: H14-O1-C2-C3 -60°; O1-C2-C3-C4 -173°; C2-C3-C4-C5 -62°; C3-C4-C5-O6 -56°; C4-C5-O6-H22 -175° | 0.119
5: H14-O1-C2-C3 -175°; O1-C2-C3-C4 -76°; C2-C3-C4-C5 71°; C3-C4-C5-O6 -75°; C4-C5-O6-H22 65°; hydrogen bond O6-H···O1 1.82 Å | 0.136

### OCCC[C@H](O)[C@@H](O)c1cccs1

1: H14-O1-C2-C3 -174°; O1-C2-C3-C4 -75°; C2-C3-C4-C5 70°; C3-C4-C5-O6 -75°; C4-C5-O6-H22 66°; hydrogen bond O6-H···O1 1.81 Å; hydrogen bond O8-H···O6 2.05 Å | 0.000
2: H14-O1-C2-C3 -78°; O1-C2-C3-C4 52°; C2-C3-C4-C5 54°; C3-C4-C5-O6 -77°; C4-C5-O6-H22 -169°; hydrogen bond O1-H···O6 2.04 Å; hydrogen bond O6-H···O8 2.12 Å | 0.037
3: H14-O1-C2-C3 -67°; O1-C2-C3-C4 -73°; C2-C3-C4-C5 69°; C3-C4-C5-O6 -74°; C4-C5-O6-H22 62°; hydrogen bond O6-H···O1 1.80 Å; hydrogen bond O8-H···O6 2.13 Å | 0.092
4: H14-O1-C2-C3 67°; O1-C2-C3-C4 -77°; C2-C3-C4-C5 68°; C3-C4-C5-O6 -72°; C4-C5-O6-H22 -73°; hydrogen bond O1-H···O6 1.85 Å; hydrogen bond O6-H···O8 2.17 Å | 0.108
5: H14-O1-C2-C3 177°; O1-C2-C3-C4 -63°; C2-C3-C4-C5 -172°; C3-C4-C5-O6 61°; C4-C5-O6-H22 -173°; hydrogen bond O6-H···O8 2.19 Å | 0.133

### Cc1ccc(/C=C/C=C/C=C/C(C)(C)C)cc1

1: C4-C5-C6-C7 0°; C6-C7-C8-C9 -180°; C8-C9-C10-C11 -180°; C10-C11-C12-C13 120° | 0.000
2: C4-C5-C6-C7 6°; C6-C7-C8-C9 -178°; C8-C9-C10-C11 -179°; C10-C11-C12-C13 1° | 0.001
3: C4-C5-C6-C7 173°; C6-C7-C8-C9 179°; C8-C9-C10-C11 26°; C10-C11-C12-C13 -124° | 0.137
4: C4-C5-C6-C7 164°; C6-C7-C8-C9 -27°; C8-C9-C10-C11 179°; C10-C11-C12-C13 -122° | 0.143
5: C4-C5-C6-C7 -179°; C6-C7-C8-C9 -5°; C8-C9-C10-C11 -179°; C10-C11-C12-C13 -120° | 0.152